**Calculated bonds broken and formed (gas phase, 298.15 K, bond dissociation enthalpies in kcal/mol, ±0.6 kcal/mol)**

NCc1nc(Cc2ccccc2)c[nH]1 + methane (C) -> ethylbenzene (CCc1ccccc1) + NCc1ncc[nH]1
Broken: C-C in NCc1nc(Cc2ccccc2)c[nH]1 97.2, C-H in methane (C) 104.7
Formed: C-C in ethylbenzene (CCc1ccccc1) 77.5, C-H in NCc1ncc[nH]1 117.4
ΔH = 201.9 - 194.9 = 7.0 kcal/mol